Geometry and vibrations of SCOc1cccc(-c2ccccc2)c1, C13H12OS, calculated (gas phase, Å, at the energy minimum)

Harmonic vibrations (cm^-1): 38, 53, 66, 87, 125, 193, 223, 239, 288, 318, 331, 387, 413, 467, 495, 514, 579, 617, 621, 633, 701, 708, 712, 723, 771, 804, 813, 861, 870, 884, 906, 938, 989, 991, 1006, 1012, 1018, 1041, 1058, 1076, 1082, 1101, 1111, 1173, 1180, 1202, 1226, 1290, 1303, 1313, 1330, 1347, 1357, 1370, 1456, 1486, 1496, 1520, 1543, 1622, 1641, 1647, 1655, 2713, 3065, 3159, 3176, 3180, 3186, 3190, 3197, 3200, 3208, 3212, 3214
Zero-point energy: 134.0 kcal/mol
Entropy at 298.15 K (vibrations below 60 cm^-1 counted as 60): 478.2 J/(mol K)
Rotational constants (GHz): 0.845, 0.330, 0.248

27
C13H12OS
S -0.228 3.969 0.216
C 0.356 3.431 -1.414
O -0.553 2.648 -2.143
C -0.747 1.349 -1.758
C -1.632 0.621 -2.551
C -1.875 -0.710 -2.254
C -1.248 -1.322 -1.172
C -0.367 -0.595 -0.375
C 0.295 -1.219 0.792
C 0.469 -0.503 1.979
C 1.089 -1.089 3.076
C 1.546 -2.401 3.004
C 1.376 -3.123 1.828
C 0.755 -2.537 0.731
C -0.117 0.750 -0.675
H -1.112 4.858 -0.246
H 1.292 2.900 -1.242
H 0.547 4.303 -2.028
H -2.107 1.111 -3.388
H -2.563 -1.275 -2.867
H -1.465 -2.353 -0.931
H 0.095 0.509 2.051
H 1.207 -0.524 3.990
H 2.029 -2.856 3.857
H 1.734 -4.141 1.761
H 0.647 -3.096 -0.189
H 0.573 1.297 -0.052